# Isomers (calculated, gas phase, 298.15 K, machine-learned potential, ±1 kJ/mol)

## C10H22NOPSSi

isomer                                   ΔH relative to the lowest isomer listed (kJ/mol)
CP(C)[C@@H]1SCC[C@H]1[Si](C)(C)CC(N)=O   0
CP(C)[C@@H]1SCC[C@@H]1[Si](C)(C)CC(N)=O  10

## C6H11NO4S

isomer                        ΔH relative to the lowest isomer listed (kJ/mol)
N[C@@]1(CCO)SCO[C@@H]1C(=O)O  4
N[C@@]1(CCO)SCO[C@H]1C(=O)O   0

## C6H11NO3

isomer              ΔH relative to the lowest isomer listed (kJ/mol)
COC/C(O)=C\C(=O)CN  24
COC/C(O)=C/C(=O)CN  0

## C3H6FNOS

isomer             ΔH relative to the lowest isomer listed (kJ/mol)
O=C(CF)NCS         29
CS[C@@H](CF)N=O    294
O=C(CS)NCF         16
NC(=O)C[C@@H](F)S  0